## Interaction energies, computed (gas phase, molecules kept rigid in the shapes that they have in contact, zero with the same shapes far apart, ±0.1 kcal/mol)

### CC(C=O)C=O and C=C, O···C

distance (Å)	interaction energy (kcal/mol)
3.05	-1.6
3.25	-2.6
3.45	-2.9
3.65	-2.7
3.85	-2.4
4.15	-1.9
4.45	-1.4
4.95	-0.9
5.45	-0.5
6.45	-0.2
7.45	-0.1
9.45	0.0

### C#CBr and CBr, C···Br

distance (Å)	interaction energy (kcal/mol)
3.32	-1.1
3.52	-2.2
3.72	-2.5
3.92	-2.3
4.12	-2.1
4.42	-1.6
4.72	-1.2
5.22	-0.7
5.72	-0.4
6.72	-0.2
7.72	-0.1
9.72	0.0

### C=CC(C)=N and CN(C)C, H···N

distance (Å)	interaction energy (kcal/mol)
1.79	-2.4
1.99	-4.8
2.19	-5.3
2.39	-5.0
2.59	-4.4
2.89	-3.4
3.19	-2.5
3.69	-1.5
4.19	-1.0
5.19	-0.4
6.19	-0.2
8.19	-0.1

### N=C[C@@H]1CO1 and C#C, N···C

distance (Å)	interaction energy (kcal/mol)
2.81	-1.6
3.01	-3.8
3.21	-4.2
3.41	-4.0
3.61	-3.5
3.91	-2.7
4.21	-2.0
4.71	-1.2
5.21	-0.8
6.21	-0.3
7.21	-0.2
9.21	-0.1

### CC(O)(O)[SiH3] and C, Si···C

distance (Å)	interaction energy (kcal/mol)
4.00	-0.8
4.20	-1.6
4.40	-1.8
4.60	-1.7
4.80	-1.4
5.10	-1.1
5.40	-0.8
5.90	-0.4
6.40	-0.2
7.40	-0.1
8.40	0.0
10.40	0.0

### CC(=O)O and CC(C)(C)C, H···C

distance (Å)	interaction energy (kcal/mol)
2.17	-1.5
2.37	-2.6
2.57	-2.8
2.77	-2.7
2.97	-2.4
3.27	-1.8
3.57	-1.4
4.07	-0.8
4.57	-0.5
5.57	-0.2
6.57	-0.1
8.57	0.0